Relaxed molecules: calculated positions (Å); atoms in the order of the SMILES, hydrogens last

atom x y z
C1 -3.647 -0.297 0.741
O2 -2.298 -0.446 0.311
C3 -2.157 -0.672 -1.009
C4 -0.974 -0.736 -1.638
C5 0.365 -0.557 -1.060
O6 1.355 -0.648 -1.756
C7 0.491 -0.260 0.427
O8 1.852 -0.145 0.797
C9 2.440 1.011 0.415
C10 3.914 0.964 0.667
O11 1.834 1.934 -0.061
H12 -4.229 -1.184 0.491
H13 -3.613 -0.176 1.818
H14 -4.097 0.585 0.286
H15 -3.080 -0.814 -1.561
H16 -0.988 -0.939 -2.698
H17 0.079 -1.083 1.006
H18 -0.062 0.647 0.666
H19 4.336 1.956 0.545
H20 4.116 0.578 1.663
H21 4.363 0.282 -0.054

Bonds of each atom but hydrogen, with their lengths:
C1: O2 1.424, H12 1.090, H13 1.084, H14 1.090
O2: C1 1.424, C3 1.347
C3: O2 1.347, C4 1.341, H15 1.085
C4: C3 1.341, C5 1.469, H16 1.079
C5: C4 1.469, O6 1.214, C7 1.522
O6: C5 1.214
C7: C5 1.522, O8 1.415, H17 1.087, H18 1.089
O8: C7 1.415, C9 1.352
C9: O8 1.352, C10 1.496, O11 1.202
C10: C9 1.496, H19 1.085, H20 1.087, H21 1.089
O11: C9 1.202

Double bonds: C3=C4, C5=O6, C9=O11

SMILES: CO/C=C\C(=O)COC(C)=O

atom x y z
O1 1.265 2.190 -1.001
C2 0.531 2.743 0.075
C3 -0.952 2.805 -0.245
C4 -1.669 1.490 -0.306
C5 -1.260 0.330 0.230
C6 -2.047 -0.883 0.112
C7 -1.708 -2.118 0.532
C8 -0.466 -2.527 1.196
C9 0.793 -2.255 0.825
C10 1.179 -1.501 -0.377
C11 2.558 -1.517 -0.864
O12 2.078 -0.388 -0.131
H13 1.565 1.308 -0.754
H14 0.893 3.760 0.240
H15 0.711 2.186 0.999
H16 -1.451 3.447 0.489
H17 -1.061 3.308 -1.208
H18 -2.618 1.491 -0.835
H19 -0.323 0.276 0.769
H20 -3.022 -0.767 -0.348
H21 -2.455 -2.898 0.432
H22 -0.595 -3.159 2.067
H23 1.611 -2.619 1.436
H24 0.395 -1.268 -1.085
H25 3.295 -2.110 -0.339
H26 2.753 -1.329 -1.912

Bonds of each atom but hydrogen, with their lengths:
O1: C2 1.415, H13 0.964
C2: O1 1.415, C3 1.518, H14 1.092, H15 1.094
C3: C2 1.518, C4 1.499, H16 1.095, H17 1.092
C4: C3 1.499, C5 1.342, H18 1.086
C5: C4 1.342, C6 1.451, H19 1.082
C6: C5 1.451, C7 1.348, H20 1.084
C7: C6 1.348, C8 1.467, H21 1.085
C8: C7 1.467, C9 1.340, H22 1.084
C9: C8 1.340, C10 1.470, H23 1.084
C10: C9 1.470, C11 1.463, O12 1.452, H24 1.082
C11: C10 1.463, O12 1.429, H25 1.082, H26 1.082
O12: C10 1.452, C11 1.429

Double bonds: C4=C5, C6=C7, C8=C9

SMILES: OCC/C=C/C=C\C=C/[C@@H]1CO1